Bonds broken and formed, calculated (gas phase, 298.15 K, bond dissociation enthalpies in kcal/mol, machine-learned potential, ±0.5 kcal/mol)

Cc1ccc2nc(O)[nH]c2c1 + Cl -> Cc1cc2[nH]c(O)nc2cc1Cl + [H][H]
Broken: C-H in Cc1ccc2nc(O)[nH]c2c1 112.8, Cl-H in Cl 103.0
Formed: C-Cl in Cc1cc2[nH]c(O)nc2cc1Cl 97.4, H-H in [H][H] 104.1
ΔH = 215.8 - 201.5 = 14.3 kcal/mol